# Effects of one substituent, computed (gas phase, 298.15 K, machine-learned potential, ±3 kJ/mol)

## Bond dissociation enthalpy

substituent	molecule	product	bond dissociation enthalpy (kJ/mol)
tert-butyl	CC(C)(C)c1cccc(C(N)=O)c1	CC(C)(C)c1[c]c(C(N)=O)ccc1 + [H]	459.2
isopropyl	CC(C)c1cccc(C(N)=O)c1	CC(C)c1[c]c(C(N)=O)ccc1 + [H]	461.7
methyl	Cc1cccc(C(N)=O)c1	Cc1[c]c(C(N)=O)ccc1 + [H]	463.4
phenyl	NC(=O)c1cccc(-c2ccccc2)c1	NC(=O)c1[c]c(-c2ccccc2)ccc1 + [H]	463.4
hydroxymethyl	NC(=O)c1cccc(CO)c1	NC(=O)c1[c]c(CO)ccc1 + [H]	466.3
ethynyl	C#Cc1cccc(C(N)=O)c1	C#Cc1[c]c(C(N)=O)ccc1 + [H]	468.8
bromo	NC(=O)c1cccc(Br)c1	NC(=O)c1[c]c(Br)ccc1 + [H]	469.0
formyl	NC(=O)c1cccc(C=O)c1	NC(=O)c1[c]c(C=O)ccc1 + [H]	469.2

## Hydrolysis of the C(=O)-O bond with O

substituent	molecule	product	reaction enthalpy (kJ/mol)
acetamido	CC(=O)NCOC(=O)C(O)C(C)=O	CC(=O)C(O)C(=O)O + CC(=O)NCO	-1.7
acetyl	CC(=O)COC(=O)C(O)C(C)=O	CC(=O)C(O)C(=O)O + CC(=O)CO	-0.2
mercapto	CC(=O)C(O)C(=O)OCS	CC(=O)C(O)C(=O)O + OCS	3.6
H	COC(=O)C(O)C(C)=O	CC(=O)C(O)C(=O)O + CO	10.2
ethyl	CCCOC(=O)C(O)C(C)=O	CC(=O)C(O)C(=O)O + CCCO	12.0
hydroxymethyl	CC(=O)C(O)C(=O)OCCO	CC(=O)C(O)C(=O)O + OCCO	12.6
phenyl	CC(=O)C(O)C(=O)OCc1ccccc1	CC(=O)C(O)C(=O)O + OCc1ccccc1	12.7
benzyl	CC(=O)C(O)C(=O)OCCc1ccccc1	CC(=O)C(O)C(=O)O + OCCc1ccccc1	14.5